## Computed electron affinities of radicals (gas phase, 298.15 K, ±2 kJ/mol)

radical: anion | electron affinity (kJ/mol)
- [O]Cc1cccc(S)c1: [O-]Cc1cccc(S)c1 | 224
- OCc1cccc([S])c1: OCc1cccc([S-])c1 | 243
- [C]#CCc1ccncc1: [C-]#CCc1ccncc1 | 304